## Reaction energies (computed, isolated molecules, 298.15 K, machine-learned potential, ±0.019 eV)

reaction,type,reaction enthalpy (eV),Gibbs energy of reaction (eV)
propynylacetylene (C#CC#CC) + chlorine (ClCl) -> C#CC#CCCl + hydrogen chloride (Cl),chlorination of a saturated carbon,-0.993,-1.015
propynylacetylene (C#CC#CC) + hydrogen ([H][H]) -> C=CC#CC,hydrogenation of the C#C bond to C=C,-1.697,-1.380
propynylacetylene (C#CC#CC) + methane (C) -> acetylene (C#C) + CC#CC,exchange of groups with methane,0.388,0.364
propynylacetylene (C#CC#CC) + hydrogen ([H][H]) -> C#CC=CC,hydrogenation of the C#C bond to C=C,-1.656,-1.304
carboxyacetylene (C#CC(=O)O) + hydrogen ([H][H]) -> acrylic acid (C=CC(=O)O),hydrogenation of the C#C bond to C=C,-2.088,-1.698
carboxyacetylene (C#CC(=O)O) -> acetylene (C#C) + carbon dioxide (O=C=O),loss of carbon dioxide,-0.473,-0.840
carboxyacetylene (C#CC(=O)O) + methane (C) -> acetylene (C#C) + acetic acid (CC(=O)O),exchange of groups with methane,-0.079,-0.099
carboxyacetylene (C#CC(=O)O) + methylamine (CN) -> C#CC(=O)NC + water (O),condensation of the acid with methylamine,-0.407,-0.396
carboxyacetylene (C#CC(=O)O) + methane (C) -> propyne (C#CC) + formic acid (O=CO),exchange of groups with methane,0.023,-0.022
carboxyacetylene (C#CC(=O)O) + methanol (CO) -> methoxycarbonylacetylene (C#CC(=O)OC) + water (O),esterification with methanol,-0.236,-0.186
tert-butylacetylene (C#CC(C)(C)C) + methane (C) -> isopropylacetylene (C#CC(C)C) + ethane (CC),exchange of groups with methane,0.218,0.138
tert-butylacetylene (C#CC(C)(C)C) + hydrogen ([H][H]) -> C=CC(C)(C)C,hydrogenation of the C#C bond to C=C,-1.732,-1.364
tert-butylacetylene (C#CC(C)(C)C) + methane (C) -> propyne (C#CC) + isobutane (CC(C)C),exchange of groups with methane,0.167,0.104
tert-butylacetylene (C#CC(C)(C)C) + chlorine (ClCl) -> C#CC(C)(C)CCl + hydrogen chloride (Cl),chlorination of a saturated carbon,-1.218,-1.225